Vibrations, calculated (gas phase, harmonic)

C=CO[C@H](O)/C=C\F, C5H7FO2

Frequencies (harmonic, cm-1): 34, 87, 159, 178, 245, 262, 286, 417, 519, 582, 619, 709, 716, 782, 857, 934, 964, 981, 987, 1042, 1068, 1157, 1223, 1239, 1307, 1353, 1368, 1423, 1446, 1466, 1682, 1736, 3104, 3181, 3199, 3213, 3234, 3279, 3820
Zero-point energy: 72.7 kcal/mol
Entropy at 298.15 K (vibrations below 60 cm^-1 counted as 60): 381.1 J/(mol K)
Rotational constants (GHz): 3.967, 1.095, 1.077

C=CO[C@H](O)/C=C/P(C)C, C7H13O2P

Frequencies (harmonic, cm-1): 28, 65, 83, 92, 150, 185, 197, 201, 229, 245, 272, 284, 324, 352, 432, 501, 604, 667, 694, 715, 723, 796, 818, 835, 856, 891, 935, 960, 968, 970, 989, 1007, 1038, 1154, 1214, 1223, 1302, 1315, 1316, 1330, 1353, 1376, 1440, 1450, 1467, 1468, 1477, 1482, 1678, 1682, 3024, 3027, 3045, 3111, 3112, 3113, 3129, 3130, 3170, 3180, 3211, 3278, 3804
Zero-point energy: 118.9 kcal/mol
Entropy at 298.15 K (vibrations below 60 cm^-1 counted as 60): 467.4 J/(mol K)
Rotational constants (GHz): 3.237, 0.404, 0.397

C=CO[C@H](O)/C=C\P(C)C, C7H13O2P

Frequencies (harmonic, cm-1): 32, 52, 89, 131, 152, 191, 198, 213, 217, 232, 275, 307, 385, 476, 492, 554, 636, 659, 706, 708, 714, 736, 795, 835, 855, 895, 915, 940, 970, 975, 987, 990, 1021, 1121, 1206, 1218, 1315, 1328, 1341, 1357, 1370, 1398, 1444, 1466, 1468, 1476, 1482, 1483, 1658, 1679, 3028, 3031, 3070, 3115, 3117, 3118, 3132, 3140, 3168, 3179, 3205, 3278, 3657
Zero-point energy: 119.2 kcal/mol
Entropy at 298.15 K (vibrations below 60 cm^-1 counted as 60): 458.2 J/(mol K)
Rotational constants (GHz): 2.223, 0.628, 0.582

C=CO[C@H](O)/C=C\SC, C6H10O2S

Frequencies (harmonic, cm-1): 26, 63, 84, 117, 164, 181, 207, 240, 286, 313, 406, 468, 576, 592, 655, 713, 719, 742, 787, 856, 948, 965, 978, 984, 988, 1012, 1040, 1127, 1205, 1227, 1282, 1337, 1358, 1363, 1403, 1444, 1451, 1478, 1492, 1652, 1683, 3050, 3055, 3141, 3153, 3161, 3180, 3196, 3210, 3277, 3821
Zero-point energy: 95.6 kcal/mol
Entropy at 298.15 K (vibrations below 60 cm^-1 counted as 60): 432.6 J/(mol K)
Rotational constants (GHz): 3.335, 0.617, 0.586

C=CO[C@H](O)/C=C\[SiH3], C5H10O2Si

Frequencies (harmonic, cm-1): 35, 94, 111, 178, 221, 245, 262, 317, 360, 449, 525, 588, 650, 652, 678, 712, 755, 795, 861, 934, 946, 975, 985, 992, 995, 1019, 1059, 1105, 1209, 1227, 1285, 1358, 1381, 1403, 1441, 1448, 1658, 1686, 2230, 2261, 2265, 3056, 3128, 3159, 3180, 3210, 3279, 3812
Zero-point energy: 87.4 kcal/mol
Entropy at 298.15 K (vibrations below 60 cm^-1 counted as 60): 401.8 J/(mol K)
Rotational constants (GHz): 2.607, 1.205, 0.877

C=CO[C@H](S)/C=C/C(=C)C, C8H12OS

Frequencies (harmonic, cm-1): 38, 67, 106, 136, 166, 186, 215, 218, 235, 260, 312, 396, 436, 492, 497, 573, 664, 699, 708, 752, 837, 852, 855, 902, 914, 969, 994, 995, 1000, 1007, 1049, 1068, 1134, 1220, 1254, 1287, 1327, 1351, 1357, 1383, 1416, 1449, 1452, 1490, 1506, 1664, 1678, 1706, 2706, 3035, 3058, 3097, 3133, 3147, 3178, 3183, 3188, 3213, 3239, 3270
Zero-point energy: 112.5 kcal/mol
Entropy at 298.15 K (vibrations below 60 cm^-1 counted as 60): 447.5 J/(mol K)
Rotational constants (GHz): 2.079, 0.544, 0.462